Conformers of N#C[C@@H]1NCC[C@H]2OCC[C@@H]12, computed (isolated molecules, atoms numbered as in the SMILES, hydrogens last, machine-learned potential, ±0.1 kcal/mol)

{"conformer": "1", "shape": "C2 on C3 equatorial; O8 on C7 axial; C10 on C11 equatorial", "relative_energy_kcal_per_mol": 0.00}
{"conformer": "2", "shape": "differs in other angles", "relative_energy_kcal_per_mol": 4.21}
{"conformer": "3", "shape": "differs in other angles", "relative_energy_kcal_per_mol": 4.83}